# Conformers (computed, gas phase, atoms numbered as in the SMILES, hydrogens last, machine-learned potential, ±0.1 kcal/mol)

## C#COB(O)[C@@H]1C[C@@](OC)(C(=O)C(=O)OC)CCC[C@H]1CC

conformer  shape                                                                                                                          ΔE (kcal/mol)
1          C2-O3-B4-O5 0°; O3-B4-O5-H24 -176°; O3-B4-C6-C7 111°; C7-C8-O9-C10 -173°; C7-C8-C11-O12 118°; hydrogen bond O5-H···O14 1.85 Å  0.00
2          C2-O3-B4-O5 -6°; O3-B4-O5-H24 3°; O3-B4-C6-C7 -66°; C7-C8-O9-C10 56°; C7-C8-C11-O12 25°                                        1.98
3          C2-O3-B4-O5 9°; O3-B4-O5-H24 -8°; O3-B4-C6-C7 101°; C7-C8-O9-C10 -174°; C7-C8-C11-O12 103°                                     2.37
4          C2-O3-B4-O5 -1°; O3-B4-O5-H24 -179°; O3-B4-C6-C7 112°; C7-C8-O9-C10 58°; C7-C8-C11-O12 -12°; hydrogen bond O5-H···O12 2.05 Å   3.22
5          C2-O3-B4-O5 3°; O3-B4-O5-H24 178°; O3-B4-C6-C7 -134°; C7-C8-O9-C10 174°; C7-C8-C11-O12 -93°; hydrogen bond O5-H···O9 1.78 Å    4.26

## C#COB(O)[C@@H]1C[C@](OC)(C(=O)C(=O)OC)CCC[C@H]1CC

conformer  shape                                                                                      ΔE (kcal/mol)
1          C2-O3-B4-O5 0°; O3-B4-O5-H24 0°; O3-B4-C6-C7 -102°; C7-C8-O9-C10 -48°; C7-C8-C11-O12 -25°  0.00
2          C2-O3-B4-O5 6°; O3-B4-O5-H24 -9°; O3-B4-C6-C7 104°; C7-C8-O9-C10 -50°; C7-C8-C11-O12 -21°  0.25
3          C2-O3-B4-O5 -3°; O3-B4-O5-H24 3°; O3-B4-C6-C7 -49°; C7-C8-O9-C10 172°; C7-C8-C11-O12 -96°  1.58
4          C2-O3-B4-O5 3°; O3-B4-O5-H24 -1°; O3-B4-C6-C7 -143°; C7-C8-O9-C10 179°; C7-C8-C11-O12 97°  2.12
5          C2-O3-B4-O5 0°; O3-B4-O5-H24 0°; O3-B4-C6-C7 -60°; C7-C8-O9-C10 176°; C7-C8-C11-O12 103°   2.13

## C#COB(O)[C@@H]1CC[C@@H](C)C[C@@]1(NC(=O)[C@@H]1CCNC1)S(C)(=O)=O

conformer  shape                                                                                                                                                                                                                                                    ΔE (kcal/mol)
1          C2-O3-B4-O5 3°; O3-B4-O5-H26 177°; O3-B4-C6-C7 -112°; C11-C12-N13-C14 -109°; C12-N13-C14-O15 -8°; B4 on C6 equatorial; C10 on C9 equatorial; N13 on C12 axial; S21 on C12 equatorial; hydrogen bond O5-H···O15 1.67 Å; hydrogen bond N13-H···O24 2.20 Å  0.00
2          C2-O3-B4-O5 4°; O3-B4-O5-H26 -6°; O3-B4-C6-C7 -92°; C11-C12-N13-C14 40°; C12-N13-C14-O15 1°; hydrogen bond N13-H···O5 1.94 Å                                                                                                                             2.93

## C#COB(O)[C@@H]1CC[C@@H](C)C[C@]1(NC(=O)[C@@H]1CCNC1)S(C)(=O)=O

conformer  shape                                                                                                                                                                                                                ΔE (kcal/mol)
1          C2-O3-B4-O5 -10°; O3-B4-O5-H26 12°; O3-B4-C6-C7 0°; C11-C12-N13-C14 -36°; C12-N13-C14-O15 -2°; B4 on C6 equatorial; C10 on C9 equatorial; N13 on C12 equatorial; S21 on C12 axial; hydrogen bond N13-H···O5 2.01 Å   0.00
2          C2-O3-B4-O5 12°; O3-B4-O5-H26 163°; O3-B4-C6-C7 -96°; C11-C12-N13-C14 160°; C12-N13-C14-O15 6°; B4 on C6 equatorial; C10 on C9 equatorial; N13 on C12 equatorial; S21 on C12 axial; hydrogen bond O5-H···O23 1.95 Å  3.18
3          C2-O3-B4-O5 10°; O3-B4-O5-H26 -12°; O3-B4-C6-C7 -119°; C11-C12-N13-C14 -39°; C12-N13-C14-O15 5°; B4 on C6 axial; C10 on C9 axial; N13 on C12 axial; S21 on C12 equatorial                                            6.30
4          C2-O3-B4-O5 -4°; O3-B4-O5-H26 -172°; O3-B4-C6-C7 11°; C11-C12-N13-C14 164°; C12-N13-C14-O15 2°; hydrogen bond O5-H···O15 1.74 Å                                                                                      9.40

## C#COB(O)[C@@H]1CC[C@H](Cc2ncnc(NN)n2)O1

conformer  shape                                                                                                                                                            ΔE (kcal/mol)
1          C2-O3-B4-O5 0°; O3-B4-O5-H21 180°; O3-B4-C6-C7 -84°; C8-C9-C10-C11 -170°; C9-C10-C11-N12 -85°; hydrogen bond O5-H···N18 1.85 Å; hydrogen bond N17-H···O5 2.29 Å  0.00
2          C2-O3-B4-O5 -180°; O3-B4-O5-H21 -179°; O3-B4-C6-C7 -69°; C8-C9-C10-C11 65°; C9-C10-C11-N12 68°; hydrogen bond O5-H···O19 2.16 Å                                  5.75
3          C2-O3-B4-O5 179°; O3-B4-O5-H21 -179°; O3-B4-C6-C7 -73°; C8-C9-C10-C11 66°; C9-C10-C11-N12 -103°; hydrogen bond O5-H···O19 2.16 Å                                 5.95
4          C2-O3-B4-O5 -1°; O3-B4-O5-H21 -180°; O3-B4-C6-C7 -67°; C8-C9-C10-C11 63°; C9-C10-C11-N12 72°; hydrogen bond O5-H···O19 2.16 Å                                    6.36
5          C2-O3-B4-O5 1°; O3-B4-O5-H21 0°; O3-B4-C6-C7 110°; C8-C9-C10-C11 -61°; C9-C10-C11-N12 86°                                                                        8.08

## C#COB(O)Cc1c(Cl)ncnc1N(N)CCCc1ccccc1

conformer  shape                                                                                           ΔE (kcal/mol)
1          C2-O3-B4-O5 179°; O3-B4-O5-H26 179°; O3-B4-C6-C7 -177°; B4-C6-C7-C8 77°; N12-C13-N14-N15 13°    0.00
2          C2-O3-B4-O5 179°; O3-B4-O5-H26 167°; O3-B4-C6-C7 -171°; B4-C6-C7-C8 -124°; N12-C13-N14-N15 46°  7.16